Computed reaction thermochemistry (gas phase, 298.15 K, machine-learned potential, ±0.03 eV)

reaction	type	heat of reaction (eV)	ΔG (eV)
NC1CCCCC1Cl + water (O) -> NC1CCCCC1O + hydrogen chloride (Cl)	exchange of chlorine for hydroxyl	0.182	0.213
NC1CCCCC1Cl -> NC1C=CCCC1 + hydrogen chloride (Cl)	loss of hydrogen chloride	0.790	0.305
NC1CCCCC1Cl -> NC1=CCCCC1 + hydrogen chloride (Cl)	loss of hydrogen chloride	0.553	0.067
NC1CCCCC1Cl + chlorine (ClCl) -> NC1CC(Cl)CCC1Cl + hydrogen chloride (Cl)	chlorination of a saturated carbon	-1.353	-1.325
[N-]=[N+]=NC(=O)c1ccc(Br)o1 + nitric acid (O[N+](=O)[O-]) -> [N-]=[N+]=NC(=O)c1cc([N+](=O)[O-])c(Br)o1 + water (O)	nitration of the aromatic ring with nitric acid	-0.984	-0.928
[N-]=[N+]=NC(=O)c1ccc(Br)o1 -> O=C=Nc1ccc(Br)o1 + nitrogen (N#N)	rearrangement of the acyl azide to the isocyanate	-2.388	-2.867
[N-]=[N+]=NC(=O)c1ccc(Br)o1 + acetylene (C#C) -> O=C(c1ccc(Br)o1)n1ccnn1	addition of acetylene to the azide	-2.544	-1.985
[N-]=[N+]=NC(=O)c1ccc(Br)o1 + chlorine (ClCl) -> [N-]=[N+]=NC(=O)c1cc(Cl)c(Br)o1 + hydrogen chloride (Cl)	chlorination of the aromatic ring	-1.080	-1.063